Computed conformers (gas phase, atoms numbered as in the SMILES, hydrogens last, ±0.4 kJ/mol)

**O=C(CB(O)O)C[C@H]1CO1**

conformer: shape | energy above the lowest (kJ/mol)
- 1: O1-C2-C3-B4 -36°; C2-C3-B4-O5 -156°; C3-B4-O5-H13 -178°; C3-B4-O6-H14 -3°; O1-C2-C7-C8 -114°; hydrogen bond O6-H···O1 1.92 Å | 0.0
- 2: O1-C2-C3-B4 -94°; C2-C3-B4-O5 158°; C3-B4-O5-H13 179°; C3-B4-O6-H14 179°; O1-C2-C7-C8 9° | 24.4
- 3: O1-C2-C3-B4 113°; C2-C3-B4-O5 -68°; C3-B4-O5-H13 173°; C3-B4-O6-H14 -175°; O1-C2-C7-C8 -72° | 25.1
- 4: O1-C2-C3-B4 -87°; C2-C3-B4-O5 -4°; C3-B4-O5-H13 178°; C3-B4-O6-H14 -179°; O1-C2-C7-C8 129° | 30.8

**C#CC[C@H]1CC[C@H](CC#N)C1=O**

- 1: C2-C3-C4-C5 -56°; C6-C7-C8-C9 -53° | 0.0
- 2: C2-C3-C4-C5 -57°; C6-C7-C8-C9 64° | 0.2
- 3: C2-C3-C4-C5 62°; C6-C7-C8-C9 -54° | 1.7
- 4: C2-C3-C4-C5 64°; C6-C7-C8-C9 64° | 1.9
- 5: C2-C3-C4-C5 -57°; C6-C7-C8-C9 167° | 10.4